**Conformers of C#CC[C@H](Cl)CC=O, computed (gas phase, atoms numbered as in the SMILES, hydrogens last, from a machine-learned potential, ±0.1 kcal/mol)**

conformer: shape | energy above the lowest (kcal/mol)
1: C2-C3-C4-Cl5 68°; C3-C4-C6-C7 -68°; C4-C6-C7-O8 -4° | 0.00
2: C2-C3-C4-Cl5 -175°; C3-C4-C6-C7 -166°; C4-C6-C7-O8 15° | 0.39
3: C2-C3-C4-Cl5 -175°; C3-C4-C6-C7 -177°; C4-C6-C7-O8 -142° | 0.90
4: C2-C3-C4-Cl5 -64°; C3-C4-C6-C7 -71°; C4-C6-C7-O8 -3° | 1.17
5: C2-C3-C4-Cl5 -177°; C3-C4-C6-C7 59°; C4-C6-C7-O8 -8° | 1.40